Conformers, computed (isolated molecules, atoms numbered as in the SMILES, hydrogens last, ±0.4 kJ/mol)

**CS(=O)(=O)[C@@H]1SCC[C@@H]1/N=N/Cc1cccc(O)c1**

{"conformer": "1", "shape": "C1-S2-C5-S6 52°; C8-C9-N10-N11 109°; N10-N11-C12-C13 -77°; N11-C12-C13-C14 149°; C16-C17-O18-H34 -157°; hydrogen bond O18-H···O4 2.23 Å", "energy_above_the_lowest_kj_per_mol": 0.00}
{"conformer": "2", "shape": "C1-S2-C5-S6 49°; C8-C9-N10-N11 83°; N10-N11-C12-C13 -29°; N11-C12-C13-C14 127°; C16-C17-O18-H34 -157°; hydrogen bond O18-H···O4 2.29 Å", "energy_above_the_lowest_kj_per_mol": 0.28}
{"conformer": "3", "shape": "C1-S2-C5-S6 -47°; C8-C9-N10-N11 30°; N10-N11-C12-C13 104°; N11-C12-C13-C14 120°; C16-C17-O18-H34 -164°; hydrogen bond O18-H···O4 2.27 Å", "energy_above_the_lowest_kj_per_mol": 6.53}
{"conformer": "4", "shape": "C1-S2-C5-S6 -49°; C8-C9-N10-N11 123°; N10-N11-C12-C13 -113°; N11-C12-C13-C14 72°; C16-C17-O18-H34 0°", "energy_above_the_lowest_kj_per_mol": 10.60}
{"conformer": "5", "shape": "C1-S2-C5-S6 51°; C8-C9-N10-N11 120°; N10-N11-C12-C13 -89°; N11-C12-C13-C14 -42°; C16-C17-O18-H34 -1°", "energy_above_the_lowest_kj_per_mol": 10.87}

**CS(=O)(=O)[C@@H]1SCC[C@H]1/N=N/Cc1cccc(O)c1**

{"conformer": "1", "shape": "C1-S2-C5-S6 -55°; C8-C9-N10-N11 118°; N10-N11-C12-C13 98°; N11-C12-C13-C14 94°; C16-C17-O18-H34 179°", "energy_above_the_lowest_kj_per_mol": 0.00}
{"conformer": "2", "shape": "C1-S2-C5-S6 -177°; C8-C9-N10-N11 -127°; N10-N11-C12-C13 98°; N11-C12-C13-C14 -88°; C16-C17-O18-H34 0°", "energy_above_the_lowest_kj_per_mol": 2.79}
{"conformer": "3", "shape": "C1-S2-C5-S6 -177°; C8-C9-N10-N11 -125°; N10-N11-C12-C13 100°; N11-C12-C13-C14 86°; C16-C17-O18-H34 -180°", "energy_above_the_lowest_kj_per_mol": 3.42}
{"conformer": "4", "shape": "C1-S2-C5-S6 -176°; C8-C9-N10-N11 -126°; N10-N11-C12-C13 98°; N11-C12-C13-C14 84°; C16-C17-O18-H34 180°", "energy_above_the_lowest_kj_per_mol": 3.45}
{"conformer": "5", "shape": "C1-S2-C5-S6 -53°; C8-C9-N10-N11 -107°; N10-N11-C12-C13 -107°; N11-C12-C13-C14 -91°; C16-C17-O18-H34 -1°", "energy_above_the_lowest_kj_per_mol": 5.46}

**CS(=O)(=O)[C@@H]1SCCc2ccncc21**

{"conformer": "1", "shape": "C1-S2-C5-S6 -55°", "energy_above_the_lowest_kj_per_mol": 0.00}
{"conformer": "2", "shape": "C1-S2-C5-S6 -51°", "energy_above_the_lowest_kj_per_mol": 4.10}
{"conformer": "3", "shape": "C1-S2-C5-S6 -174°", "energy_above_the_lowest_kj_per_mol": 6.44}
{"conformer": "4", "shape": "C1-S2-C5-S6 -176°", "energy_above_the_lowest_kj_per_mol": 9.00}
{"conformer": "5", "shape": "C1-S2-C5-S6 70°", "energy_above_the_lowest_kj_per_mol": 11.61}

**CS(=O)(=O)[C@@H]1SCO[C@@H]1CCC[C@@H]1OCCCS1**

{"conformer": "1", "shape": "C1-S2-C5-S6 61°; O8-C9-C10-C11 169°; C9-C10-C11-C12 177°; C10-C11-C12-C13 -80°; C11-C12-C13-O14 -70°; C12 on C13 equatorial", "energy_above_the_lowest_kj_per_mol": 0.00}
{"conformer": "2", "shape": "C1-S2-C5-S6 -50°; O8-C9-C10-C11 68°; C9-C10-C11-C12 -176°; C10-C11-C12-C13 -56°; C11-C12-C13-O14 -52°; C12 on C13 equatorial", "energy_above_the_lowest_kj_per_mol": 8.47}
{"conformer": "3", "shape": "C1-S2-C5-S6 62°; O8-C9-C10-C11 72°; C9-C10-C11-C12 -74°; C10-C11-C12-C13 -70°; C11-C12-C13-O14 -148°; C12 on C13 equatorial", "energy_above_the_lowest_kj_per_mol": 12.39}
{"conformer": "4", "shape": "C1-S2-C5-S6 64°; O8-C9-C10-C11 148°; C9-C10-C11-C12 63°; C10-C11-C12-C13 177°; C11-C12-C13-O14 -62°; C12 on C13 equatorial", "energy_above_the_lowest_kj_per_mol": 14.93}
{"conformer": "5", "shape": "C1-S2-C5-S6 -50°; O8-C9-C10-C11 68°; C9-C10-C11-C12 -117°; C10-C11-C12-C13 69°; C11-C12-C13-O14 -168°; C12 on C13 equatorial", "energy_above_the_lowest_kj_per_mol": 18.53}

**CS(=O)(=O)[C@@H]1SCO[C@H]1CCC[C@H]1OCCCS1**

{"conformer": "1", "shape": "C1-S2-C5-S6 52°; O8-C9-C10-C11 -64°; C9-C10-C11-C12 -56°; C10-C11-C12-C13 -51°; C11-C12-C13-O14 175°; C12 on C13 equatorial", "energy_above_the_lowest_kj_per_mol": 0.00}
{"conformer": "2", "shape": "C1-S2-C5-S6 -58°; O8-C9-C10-C11 58°; C9-C10-C11-C12 150°; C10-C11-C12-C13 -85°; C11-C12-C13-O14 53°; C12 on C13 equatorial", "energy_above_the_lowest_kj_per_mol": 3.43}
{"conformer": "3", "shape": "C1-S2-C5-S6 52°; O8-C9-C10-C11 -64°; C9-C10-C11-C12 -179°; C10-C11-C12-C13 179°; C11-C12-C13-O14 63°; C12 on C13 equatorial", "energy_above_the_lowest_kj_per_mol": 7.24}
{"conformer": "4", "shape": "C1-S2-C5-S6 -60°; O8-C9-C10-C11 58°; C9-C10-C11-C12 -83°; C10-C11-C12-C13 -176°; C11-C12-C13-O14 63°; C12 on C13 equatorial", "energy_above_the_lowest_kj_per_mol": 7.24}
{"conformer": "5", "shape": "C1-S2-C5-S6 53°; O8-C9-C10-C11 -62°; C9-C10-C11-C12 -61°; C10-C11-C12-C13 -169°; C11-C12-C13-O14 176°; C12 on C13 equatorial", "energy_above_the_lowest_kj_per_mol": 8.50}

**CS(=O)(=O)[C@@H]1SSC[C@@H](CCO)C[C@@H]1OC(=O)c1ccc[nH]1**

{"conformer": "1", "shape": "C1-S2-C5-S6 -62°; C8-C9-C10-C11 -54°; C9-C10-C11-O12 -49°; C10-C11-O12-H34 -59°; C13-C14-O15-C16 75°; hydrogen bond N22-H···O3 2.11 Å", "energy_above_the_lowest_kj_per_mol": 0.00}
{"conformer": "2", "shape": "C1-S2-C5-S6 48°; C8-C9-C10-C11 70°; C9-C10-C11-O12 -70°; C10-C11-O12-H34 -175°; C13-C14-O15-C16 78°", "energy_above_the_lowest_kj_per_mol": 5.05}
{"conformer": "3", "shape": "C1-S2-C5-S6 -63°; C8-C9-C10-C11 -60°; C9-C10-C11-O12 -63°; C10-C11-O12-H34 60°; C13-C14-O15-C16 77°; hydrogen bond N22-H···O3 2.11 Å", "energy_above_the_lowest_kj_per_mol": 5.58}
{"conformer": "4", "shape": "C1-S2-C5-S6 55°; C8-C9-C10-C11 -172°; C9-C10-C11-O12 -89°; C10-C11-O12-H34 174°; C13-C14-O15-C16 78°", "energy_above_the_lowest_kj_per_mol": 6.52}
{"conformer": "5", "shape": "C1-S2-C5-S6 -76°; C8-C9-C10-C11 -59°; C9-C10-C11-O12 76°; C10-C11-O12-H34 70°; C13-C14-O15-C16 80°", "energy_above_the_lowest_kj_per_mol": 7.54}